Computed positions (Å), a relaxed molecule. Atoms in the order of the SMILES, hydrogens last

**C#CCc1cncs1**

| atom | x (Å) | y (Å) | z (Å) |
| --- | --- | --- | --- |
| C1 | -1.404 | -2.312 | 1.531 |
| C2 | -1.317 | -1.500 | 0.646 |
| C3 | -1.199 | -0.500 | -0.415 |
| C4 | 0.023 | 0.361 | -0.286 |
| C5 | 0.974 | 0.601 | -1.232 |
| N6 | 1.989 | 1.455 | -0.873 |
| C7 | 1.808 | 1.863 | 0.348 |
| S8 | 0.411 | 1.241 | 1.137 |
| H9 | -1.479 | -3.031 | 2.309 |
| H10 | -1.157 | -1.000 | -1.383 |
| H11 | -2.098 | 0.119 | -0.420 |
| H12 | 0.974 | 0.166 | -2.220 |
| H13 | 2.476 | 2.538 | 0.859 |

Bonds of each atom but hydrogen, with their lengths:
C1: C2 1.204, H9 1.062
C2: C1 1.204, C3 1.463
C3: C2 1.463, C4 1.500, H10 1.090, H11 1.092
C4: C3 1.500, C5 1.363, S8 1.718
C5: C4 1.363, N6 1.374, H12 1.080
N6: C5 1.374, C7 1.300
C7: N6 1.300, S8 1.721, H13 1.078
S8: C4 1.718, C7 1.721